## Calculated proton affinities of NC(=O)c1cccc(C(=O)CO)c1 (isolated molecules, 298.15 K, ±0.02 eV)

ion formed: atom; proton affinity (eV)
NC(=[OH+])c1cccc(C(=O)CO)c1: O; 9.011